## Calculated effects of one substituent (isolated molecules, 298.15 K, machine-learned potential, ±2 kJ/mol)

### Bond dissociation enthalpy

| substituent | molecule | product | bond dissociation enthalpy (kJ/mol) |
| --- | --- | --- | --- |
| aminomethyl | NCc1cnc(C=O)cn1 | NCc1cnc(C=O)[c]n1 + [H] | 453 |
| vinyl | C=Cc1cnc(C=O)cn1 | C=Cc1cnc(C=O)[c]n1 + [H] | 454 |
| phenyl | O=Cc1cnc(-c2ccccc2)cn1 | O=Cc1[c]nc(-c2ccccc2)cn1 + [H] | 455 |
| ethyl | CCc1cnc(C=O)cn1 | CCc1cnc(C=O)[c]n1 + [H] | 455 |
| cyclopropyl | O=Cc1cnc(C2CC2)cn1 | O=Cc1[c]nc(C2CC2)cn1 + [H] | 455 |
| ethynyl | C#Cc1cnc(C=O)cn1 | C#Cc1cnc(C=O)[c]n1 + [H] | 457 |
| H | O=Cc1cnccn1 | O=Cc1[c]nccn1 + [H] | 457 |
| methoxycarbonyl | COC(=O)c1cnc(C=O)cn1 | COC(=O)c1cnc(C=O)[c]n1 + [H] | 457 |
| methylthio | CSc1cnc(C=O)cn1 | CSc1cnc(C=O)[c]n1 + [H] | 458 |
| acetyl | CC(=O)c1cnc(C=O)cn1 | CC(=O)c1cnc(C=O)[c]n1 + [H] | 458 |
| acetamido | CC(=O)Nc1cnc(C=O)cn1 | CC(=O)Nc1cnc(C=O)[c]n1 + [H] | 459 |
| mercapto | O=Cc1cnc(S)cn1 | O=Cc1[c]nc(S)cn1 + [H] | 459 |
| methoxy | COc1cnc(C=O)cn1 | COc1cnc(C=O)[c]n1 + [H] | 459 |
| formyl | O=Cc1cnc(C=O)cn1 | O=Cc1[c]nc(C=O)cn1 + [H] | 460 |
| acetoxy | CC(=O)Oc1cnc(C=O)cn1 | CC(=O)Oc1cnc(C=O)[c]n1 + [H] | 460 |
| bromo | O=Cc1cnc(Br)cn1 | O=Cc1[c]nc(Br)cn1 + [H] | 461 |
| cyano | N#Cc1cnc(C=O)cn1 | N#Cc1cnc(C=O)[c]n1 + [H] | 461 |
| hydroxy | O=Cc1cnc(O)cn1 | O=Cc1[c]nc(O)cn1 + [H] | 462 |
| nitro | O=Cc1cnc([N+](=O)[O-])cn1 | O=Cc1[c]nc([N+](=O)[O-])cn1 + [H] | 464 |
| carboxy | O=Cc1cnc(C(=O)O)cn1 | O=Cc1[c]nc(C(=O)O)cn1 + [H] | 464 |

| substituent | molecule | product | bond dissociation enthalpy (kJ/mol) |
| --- | --- | --- | --- |
| formyl | O=CCC(O)c1ccncc1 | [CH2]C=O + O[CH]c1ccncc1 | 291 |
| amino | NCC(O)c1ccncc1 | [CH2]N + O[CH]c1ccncc1 | 295 |
| carboxy | O=C(O)CC(O)c1ccncc1 | [CH2]C(=O)O + O[CH]c1ccncc1 | 305 |
| acetoxy | CC(=O)OCC(O)c1ccncc1 | [CH2]OC(C)=O + O[CH]c1ccncc1 | 314 |
| H | CC(O)c1ccncc1 | [CH3] + O[CH]c1ccncc1 | 315 |
| methoxymethyl | COCCC(O)c1ccncc1 | [CH2]COC + O[CH]c1ccncc1 | 325 |

### Hydrolysis of the C(=O)-O bond with O

| substituent | molecule | product | reaction enthalpy (kJ/mol) |
| --- | --- | --- | --- |
| H | CNC(=O)OCc1ccccc1 | CNC(=O)O + OCc1ccccc1 | 15 |
| acetyl | CC(=O)CNC(=O)OCc1ccccc1 | CC(=O)CNC(=O)O + OCc1ccccc1 | 16 |
| methyl | CCNC(=O)OCc1ccccc1 | CCNC(=O)O + OCc1ccccc1 | 16 |
| ethyl | CCCNC(=O)OCc1ccccc1 | CCCNC(=O)O + OCc1ccccc1 | 16 |
| acetamido | CC(=O)NCNC(=O)OCc1ccccc1 | CC(=O)NCNC(=O)O + OCc1ccccc1 | 16 |
| amino | NCNC(=O)OCc1ccccc1 | NCNC(=O)O + OCc1ccccc1 | 16 |
| ethynyl | C#CCNC(=O)OCc1ccccc1 | C#CCNC(=O)O + OCc1ccccc1 | 16 |
| hydroxy | O=C(NCO)OCc1ccccc1 | O=C(O)NCO + OCc1ccccc1 | 16 |
| cyclopropyl | O=C(NCC1CC1)OCc1ccccc1 | O=C(O)NCC1CC1 + OCc1ccccc1 | 17 |
| hydroxymethyl | O=C(NCCO)OCc1ccccc1 | O=C(O)NCCO + OCc1ccccc1 | 17 |
| mercapto | O=C(NCS)OCc1ccccc1 | O=C(O)NCS + OCc1ccccc1 | 17 |
| trifluoromethyl | O=C(NCC(F)(F)F)OCc1ccccc1 | O=C(O)NCC(F)(F)F + OCc1ccccc1 | 17 |
| tert-butyl | CC(C)(C)CNC(=O)OCc1ccccc1 | CC(C)(C)CNC(=O)O + OCc1ccccc1 | 18 |
| carbamoyl | NC(=O)CNC(=O)OCc1ccccc1 | NC(=O)CNC(=O)O + OCc1ccccc1 | 18 |
| methoxy | COCNC(=O)OCc1ccccc1 | COCNC(=O)O + OCc1ccccc1 | 18 |
| cyano | N#CCNC(=O)OCc1ccccc1 | N#CCNC(=O)O + OCc1ccccc1 | 18 |
| phenyl | O=C(NCc1ccccc1)OCc1ccccc1 | O=C(O)NCc1ccccc1 + OCc1ccccc1 | 18 |
| nitro | O=C(NC[N+](=O)[O-])OCc1ccccc1 | O=C(O)NC[N+](=O)[O-] + OCc1ccccc1 | 19 |
| dimethylamino | CN(C)CNC(=O)OCc1ccccc1 | CN(C)CNC(=O)O + OCc1ccccc1 | 20 |
| methylsulfonyl | CS(=O)(=O)CNC(=O)OCc1ccccc1 | CS(=O)(=O)CNC(=O)O + OCc1ccccc1 | 23 |